# Acidities of CC1CCN(F)C(=O)C1, calculated (isolated molecules, 298.15 K, ±2 kJ/mol)

| ion formed | atom | deprotonation enthalpy (kJ/mol) |
| --- | --- | --- |
| CC1[CH-]C(=O)N(F)CC1 | C | 1525 |